Isomers (calculated, isolated molecules, 298.15 K):

C8H10N2O4 (±0.6 kcal/mol):

isomer                                  enthalpy above the lowest of these (kcal/mol)
CO/C(C[N+](=O)[O-])=N/Cc1ccco1          138.1
C[C@@H](C[N+](=O)[O-])c1c[nH]cc1C(=O)O  86.9
CC(=O)C[C@@H]1C(=O)NC(=O)[C@H]1C(N)=O   0.0

C7H12O (±0.4 kcal/mol):

isomer               enthalpy above the lowest of these (kcal/mol)
C=CO[C@@H](C=C)CC    22.9
C=C[C@@H](C)O/C=C\C  21.8
C=C(C)/C=C/CCO       11.9
CC/C=C/CC(C)=O       0.0

C3H5ClFN (±0.16 kcal/mol):

isomer              enthalpy above the lowest of these (kcal/mol)
F[N@@]1C[C@H]1CCl   1.8
F[N@@]1C[C@@H]1CCl  0.0

C7H12 (±0.17 kcal/mol):

isomer         enthalpy above the lowest of these (kcal/mol)
C=C/C=C(\C)CC  0.0
C=C/C=C(/C)CC  0.0

C7H11BO2 (±0.2 kcal/mol):

isomer                 enthalpy above the lowest of these (kcal/mol)
C=C(C)C(=C)/C=C\B(O)O  0.1
C=C(C)C(=C)/C=C/B(O)O  0.0

C8H7F3O3 (±0.2 kcal/mol):

isomer                              enthalpy above the lowest of these (kcal/mol)
CC#C[C@@H]1C(=O)OC[C@@H]1OC(F)(F)F  1.0
CC#C[C@@H]1C(=O)OC[C@H]1OC(F)(F)F   0.0

C10H15N3O3S2 (±0.3 kcal/mol):

isomer                                      enthalpy above the lowest of these (kcal/mol)
CS[C@@H]1OCC[C@@H](OCc2nnns2)[C@H]1C(C)=O   2.9
CS[C@@H]1OCC[C@H](OCc2nnns2)[C@@H]1C(C)=O   2.5
CS[C@@H]1OCC[C@@H](OCc2nnns2)[C@@H]1C(C)=O  0.5
CS[C@@H]1OCC[C@H](OCc2nnns2)[C@H]1C(C)=O    0.0

C6H9FOS2 (±0.2 kcal/mol):

isomer                        enthalpy above the lowest of these (kcal/mol)
C=C[C@@H](F)S/C=C\[S@](C)=O   2.5
C=C[C@@H](F)S/C=C\[S@@](C)=O  2.2
C=C[C@@H](F)S/C=C/[S@](C)=O   0.0
C=C[C@@H](F)S/C=C/[S@@](C)=O  0.0